Enthalpies of isomers (calculated, isolated molecules, 298.15 K, machine-learned potential, ±0.3 kcal/mol)

C12H22N4O

{"isomer": "CO[C@@H]1C[C@@H](Cc2ncn[nH]2)CCCCN1C", "delta_h_relative_to_the_lowest_isomer_listed_kcal_per_mol": 0.0}
{"isomer": "CO[C@@H]1C[C@H](Cc2ncn[nH]2)CCCCN1C", "delta_h_relative_to_the_lowest_isomer_listed_kcal_per_mol": 4.6}

C14H19N5O3

{"isomer": "CO[C@@]1(Oc2nnn[nH]2)CCN[C@@H](C)[C@@H]1Oc1ccccc1", "delta_h_relative_to_the_lowest_isomer_listed_kcal_per_mol": 4.0}
{"isomer": "CO[C@@]1(Oc2nnn[nH]2)CCN[C@H](C)[C@@H]1Oc1ccccc1", "delta_h_relative_to_the_lowest_isomer_listed_kcal_per_mol": 0.0}
{"isomer": "CO[C@@]1(Oc2nnn[nH]2)CCN[C@@H](C)[C@H]1Oc1ccccc1", "delta_h_relative_to_the_lowest_isomer_listed_kcal_per_mol": 2.0}
{"isomer": "CO[C@@]1(Oc2nnn[nH]2)CCN[C@H](C)[C@H]1Oc1ccccc1", "delta_h_relative_to_the_lowest_isomer_listed_kcal_per_mol": 1.7}

C10H14N4O2S

{"isomer": "O=C(Nc1cnno1)[C@@]12CCSC[C@@H]1CCN2", "delta_h_relative_to_the_lowest_isomer_listed_kcal_per_mol": 0.2}
{"isomer": "O=C(Nc1cnno1)[C@@]12CCSC[C@H]1CCN2", "delta_h_relative_to_the_lowest_isomer_listed_kcal_per_mol": 0.0}

C10H10ClNO

{"isomer": "O=C(Cc1ccccc1)/N=C/CCl", "delta_h_relative_to_the_lowest_isomer_listed_kcal_per_mol": 0.0}
{"isomer": "O=C(Cc1ccccc1)/N=C\\CCl", "delta_h_relative_to_the_lowest_isomer_listed_kcal_per_mol": 0.4}

C6H12ClNO2S

{"isomer": "CC(=O)NCC[C@@H](Cl)[S@@](C)=O", "delta_h_relative_to_the_lowest_isomer_listed_kcal_per_mol": 0.1}
{"isomer": "CC(=O)NCC[C@@H](Cl)[S@](C)=O", "delta_h_relative_to_the_lowest_isomer_listed_kcal_per_mol": 0.0}

C13H17NO2S

{"isomer": "C=C[C@@H](OC/C=C/c1ccc(N)cc1)[S@](C)=O", "delta_h_relative_to_the_lowest_isomer_listed_kcal_per_mol": 0.0}
{"isomer": "C=C[C@@H](OC/C=C/c1ccc(N)cc1)[S@@](C)=O", "delta_h_relative_to_the_lowest_isomer_listed_kcal_per_mol": 0.2}
{"isomer": "C=C[C@@H](OC/C=C\\c1ccc(N)cc1)[S@](C)=O", "delta_h_relative_to_the_lowest_isomer_listed_kcal_per_mol": 1.8}
{"isomer": "C=C[C@@H](OC/C=C\\c1ccc(N)cc1)[S@@](C)=O", "delta_h_relative_to_the_lowest_isomer_listed_kcal_per_mol": 1.9}